## Heats of reaction (calculated, gas phase, 298.15 K, from a machine-learned potential, ±3 kJ/mol)

reaction                                                                                                    type                                ΔH (kJ/mol)
CC(C)(C)CNC(=O)C(N)S(C)(=O)=O + chlorine (ClCl) = CC(C)(C)CNC(=O)C(N)S(=O)(=O)CCl + hydrogen chloride (Cl)  chlorination of a saturated carbon  -96.3
CC(C)(C)CNC(=O)C(N)[N+](=O)[O-] + methane (C) = neopentane (CC(C)(C)C) + CNC(=O)C(N)[N+](=O)[O-]            exchange of groups with methane     29.9